**Bond dissociation enthalpies, calculated (gas phase, 298.15 K, some bonds left out, ±0.02 eV)**

**O=C(CO)OC[N+](=O)[O-]**

bond: radicals formed | bond dissociation enthalpy (eV)
- C-N: [CH2]OC(=O)CO + O=[N+][O-] | 2.525
- C-H: O=C([CH]O)OC[N+](=O)[O-] + [H] | 3.642
- C-O: [O]C(=O)CO + [CH2][N+](=O)[O-] | 3.886
- C-O: [CH2]C(=O)OC[N+](=O)[O-] + [OH] | 3.893
- C-C: O=[C]OC[N+](=O)[O-] + [CH2]O | 4.054
- C-O: O=[C]CO + [O]C[N+](=O)[O-] | 4.314
- C-H: O=C(CO)O[CH][N+](=O)[O-] + [H] | 4.350
- O-H: [O]CC(=O)OC[N+](=O)[O-] + [H] | 4.744

**NC(CO)C(=O)OCS**

- C-C: N[CH]C(=O)OCS + [CH2]O | 3.010
- C-S: [CH2]OC(=O)C(N)CO + [SH] | 3.242
- C-N: [NH2] + O=C([CH]CO)OCS | 3.583
- C-H: N[C](CO)C(=O)OCS + [H] | 3.609
- S-H: NC(CO)C(=O)OC[S] + [H] | 3.808
- C-C: N[CH]CO + O=[C]OCS | 3.841
- C-H: NC([CH]O)C(=O)OCS + [H] | 4.089
- C-O: [CH2]C(N)C(=O)OCS + [OH] | 4.205
- C-H: NC(CO)C(=O)O[CH]S + [H] | 4.230
- C-O: NC([C]=O)CO + [O]CS | 4.322
- N-H: [NH]C(CO)C(=O)OCS + [H] | 4.432
- O-H: NC(C[O])C(=O)OCS + [H] | 4.656

**CC(C)C1NCCCN1**

- C-C: C[CH]C + [CH]1NCCCN1 | 3.475
- C-C: [CH3] + C[CH]C1NCCCN1 | 3.818
- C-H: CC(C)[C]1NCCCN1 + [H] | 3.895
- C-H: CC(C)C1N[CH]CCN1 + [H] | 4.046
- N-H: CC(C)C1[N]CCCN1 + [H] | 4.090
- C-H: C[C](C)C1NCCCN1 + [H] | 4.198
- C-H: CC(C)C1NC[CH]CN1 + [H] | 4.347
- C-H: [CH2]C(C)C1NCCCN1 + [H] | 4.364

**NCC=NC(=O)CCF**

- C-H: N[CH]C=NC(=O)CCF + [H] | 3.101
- C-C: NCC=N[C]=O + [CH2]CF | 3.225
- C-N: [NH2] + [CH2]C=NC(=O)CCF | 3.251
- C-N: [N]=CCN + O=[C]CCF | 3.380
- C-C: [CH2]N + [CH]=NC(=O)CCF | 3.738
- C-C: [CH2]C(=O)N=CCN + [CH2]F | 3.751
- C-H: NCC=NC(=O)[CH]CF + [H] | 4.085
- C-H: NC[C]=NC(=O)CCF + [H] | 4.270
- C-H: NCC=NC(=O)C[CH]F + [H] | 4.352
- N-H: [NH]CC=NC(=O)CCF + [H] | 4.374
- C-F: [CH2]CC(=O)N=CCN + [F] | 4.867

**COC(=O)CC(O)C#N**

- C-C: [CH2]C(=O)OC + N#C[CH]O | 3.296
- C-H: COC(=O)C[C](O)C#N + [H] | 3.734
- C-O: COC(=O)C[CH]C#N + [OH] | 3.761
- C-O: [CH3] + N#CC(O)CC([O])=O | 3.988
- C-C: CO[C]=O + [CH2]C(O)C#N | 4.194
- C-H: COC(=O)[CH]C(O)C#N + [H] | 4.259
- C-H: [CH2]OC(=O)CC(O)C#N + [H] | 4.353
- C-O: C[O] + N#CC(O)C[C]=O | 4.468
- O-H: COC(=O)CC([O])C#N + [H] | 4.796
- C-C: COC(=O)C[CH]O + [C]#N | 4.866

**OC1CCCCC1Br**

- C-Br: OC1[CH]CCCC1 + [Br] | 3.219
- C-O: [OH] + BrC1[CH]CCCC1 | 4.092
- C-H: OC1CCC[CH]C1Br + [H] | 4.197
- C-H: OC1CCCC[C]1Br + [H] | 4.301
- C-H: OC1C[CH]CCC1Br + [H] | 4.306
- C-H: OC1CC[CH]CC1Br + [H] | 4.308
- C-H: OC1[CH]CCCC1Br + [H] | 4.344
- O-H: [O]C1CCCCC1Br + [H] | 4.693

**FCN1C=CCC1**

- C-N: [CH2]F + C1=C[N]CC1 | 3.172
- C-H: FCN1C=C[CH]C1 + [H] | 3.550
- C-H: FCN1[CH]CC=C1 + [H] | 3.966
- C-H: F[CH]N1C=CCC1 + [H] | 4.226
- C-F: [F] + [CH2]N1C=CCC1 | 4.727
- C-H: FCN1[C]=CCC1 + [H] | 5.059
- C-H: FCN1C=[C]CC1 + [H] | 5.091

**BCC(=C)C**

- C-H: B[CH]C(=C)C + [H] | 3.518
- C-H: BCC([CH2])=C + [H] | 3.914
- C-C: B[CH2] + C=[C]C | 3.967
- C-B: [BH2] + [CH2]C(=C)C | 3.985
- C-C: BC[C]=C + [CH3] | 4.305
- C-H: BCC(=[CH])C + [H] | 4.846